Calculated bond dissociation enthalpies (gas phase, 298.15 K, ±0.02 eV)

CSC(N)C(=O)NCC(C)(C)C

bond: radicals formed | bond dissociation enthalpy (eV)
N-H: CSC(N)C(=O)[N]CC(C)(C)C + [H] | 4.697
C-H: [CH2]C(C)(C)CNC(=O)C(N)SC + [H] | 4.455
N-H: CSC([NH])C(=O)NCC(C)(C)C + [H] | 4.364
C-N: CSC(N)[C]=O + CC(C)(C)C[NH] | 4.328
C-N: CSC(N)C([NH])=O + [CH2]C(C)(C)C | 4.277
C-H: CSC(N)C(=O)N[CH]C(C)(C)C + [H] | 4.149
C-H: [CH2]SC(N)C(=O)NCC(C)(C)C + [H] | 4.098
C-C: CSC(N)C(=O)NC[C](C)C + [CH3] | 3.826
C-C: [CH2]NC(=O)C(N)SC + C[C](C)C | 3.573
C-C: CS[CH]N + CC(C)(C)CN[C]=O | 3.470
C-H: CS[C](N)C(=O)NCC(C)(C)C + [H] | 3.455
C-N: CS[CH]C(=O)NCC(C)(C)C + [NH2] | 3.360
C-S: [CH3] + CC(C)(C)CNC(=O)C(N)[S] | 3.283
C-S: C[S] + CC(C)(C)CNC(=O)[CH]N | 2.650

CSC(N)C(=O)NCC(N)=O

N-H: CSC(N)C(=O)NCC([NH])=O + [H] | 4.985
N-H: CSC(N)C(=O)[N]CC(N)=O + [H] | 4.782
N-H: CSC([NH])C(=O)NCC(N)=O + [H] | 4.386
C-N: CSC(N)C(=O)NC[C]=O + [NH2] | 4.341
C-N: CSC(N)[C]=O + [NH]CC(N)=O | 4.254
C-H: [CH2]SC(N)C(=O)NCC(N)=O + [H] | 4.126
C-N: CSC(N)C([NH])=O + [CH2]C(N)=O | 4.087
C-H: CSC(N)C(=O)N[CH]C(N)=O + [H] | 3.696
C-C: [CH2]NC(=O)C(N)SC + N[C]=O | 3.561
C-C: CS[CH]N + NC(=O)CN[C]=O | 3.477
C-H: CS[C](N)C(=O)NCC(N)=O + [H] | 3.399
C-N: CS[CH]C(=O)NCC(N)=O + [NH2] | 3.283
C-S: [CH3] + NC(=O)CNC(=O)C(N)[S] | 3.271
C-S: C[S] + N[CH]C(=O)NCC(N)=O | 2.611

CSC(N)C(=O)NCC=O

N-H: CSC(N)C(=O)[N]CC=O + [H] | 4.731
N-H: CSC([NH])C(=O)NCC=O + [H] | 4.393
C-N: CSC(N)[C]=O + [NH]CC=O | 4.300
C-H: [CH2]SC(N)C(=O)NCC=O + [H] | 4.162
C-H: CSC(N)C(=O)NC[C]=O + [H] | 3.882
C-N: CSC(N)C([NH])=O + [CH2]C=O | 3.872
C-H: CSC(N)C(=O)N[CH]C=O + [H] | 3.460
C-C: CS[CH]N + O=[C]NCC=O | 3.446
C-H: CS[C](N)C(=O)NCC=O + [H] | 3.411
C-C: [CH2]NC(=O)C(N)SC + [CH]=O | 3.343
C-N: CS[CH]C(=O)NCC=O + [NH2] | 3.291
C-S: [CH3] + NC([S])C(=O)NCC=O | 3.275
C-S: C[S] + N[CH]C(=O)NCC=O | 2.613

CSC(N)C(=O)NCCN

N-H: CSC(N)C(=O)[N]CCN + [H] | 4.703
N-H: CSC(N)C(=O)NCC[NH] + [H] | 4.334
N-H: CSC([NH])C(=O)NCCN + [H] | 4.318
C-N: CSC(N)[C]=O + [NH]CCN | 4.250
C-N: CSC(N)C([NH])=O + [CH2]CN | 4.202
C-H: CSC(N)C(=O)N[CH]CN + [H] | 4.125
C-H: [CH2]SC(N)C(=O)NCCN + [H] | 4.019
C-H: CSC(N)C(=O)NC[CH]N + [H] | 3.953
C-N: [CH2]CNC(=O)C(N)SC + [NH2] | 3.731
C-H: CS[C](N)C(=O)NCCN + [H] | 3.394
C-C: CS[CH]N + NCCN[C]=O | 3.364
C-C: [CH2]NC(=O)C(N)SC + [CH2]N | 3.310
C-N: CS[CH]C(=O)NCCN + [NH2] | 3.266
C-S: [CH3] + NCCNC(=O)C(N)[S] | 3.213
C-S: C[S] + N[CH]C(=O)NCCN | 2.433

CSC(N)C(=O)NCCO

N-H: CSC(N)C(=O)[N]CCO + [H] | 4.697
O-H: CSC(N)C(=O)NCC[O] + [H] | 4.585
N-H: CSC([NH])C(=O)NCCO + [H] | 4.429
C-N: CSC(N)[C]=O + [NH]CCO | 4.331
C-N: CSC(N)C([NH])=O + [CH2]CO | 4.304
C-O: [CH2]CNC(=O)C(N)SC + [OH] | 4.207
C-H: [CH2]SC(N)C(=O)NCCO + [H] | 4.161
C-H: CSC(N)C(=O)N[CH]CO + [H] | 4.115
C-H: CSC(N)C(=O)NC[CH]O + [H] | 4.033
C-C: [CH2]NC(=O)C(N)SC + [CH2]O | 3.601
C-C: CS[CH]N + O=[C]NCCO | 3.508
C-H: CS[C](N)C(=O)NCCO + [H] | 3.435
C-N: CS[CH]C(=O)NCCO + [NH2] | 3.339
C-S: [CH3] + NC([S])C(=O)NCCO | 3.320
C-S: C[S] + N[CH]C(=O)NCCO | 2.677

CSC(N)C(=O)NCCc1ccccc1

C-H: CSC(N)C(=O)NCCc1cc[c]cc1 + [H] | 4.900
C-H: CSC(N)C(=O)NCCc1c[c]ccc1 + [H] | 4.882
C-H: CSC(N)C(=O)NCCc1[c]cccc1 + [H] | 4.877
N-H: CSC(N)C(=O)[N]CCc1ccccc1 + [H] | 4.715
C-C: [CH2]CNC(=O)C(N)SC + [c]1ccccc1 | 4.535
C-N: CSC(N)[C]=O + [NH]CCc1ccccc1 | 4.359
N-H: CSC([NH])C(=O)NCCc1ccccc1 + [H] | 4.339
C-N: CSC(N)C([NH])=O + [CH2]Cc1ccccc1 | 4.272
C-H: [CH2]SC(N)C(=O)NCCc1ccccc1 + [H] | 4.160
C-H: CSC(N)C(=O)N[CH]Cc1ccccc1 + [H] | 4.157
C-H: CSC(N)C(=O)NC[CH]c1ccccc1 + [H] | 3.919
C-C: CS[CH]N + O=[C]NCCc1ccccc1 | 3.466
C-H: CS[C](N)C(=O)NCCc1ccccc1 + [H] | 3.415
C-N: CS[CH]C(=O)NCCc1ccccc1 + [NH2] | 3.368
C-S: [CH3] + NC([S])C(=O)NCCc1ccccc1 | 3.245
C-C: [CH2]NC(=O)C(N)SC + [CH2]c1ccccc1 | 3.163
C-S: C[S] + N[CH]C(=O)NCCc1ccccc1 | 2.484

CSC(N)C(=O)NCCl

N-H: CSC(N)C(=O)[N]CCl + [H] | 4.815
N-H: CSC([NH])C(=O)NCCl + [H] | 4.475
C-N: CSC(N)[C]=O + [NH]CCl | 4.300
C-H: [CH2]SC(N)C(=O)NCCl + [H] | 4.189
C-N: CSC(N)C([NH])=O + [CH2]Cl | 4.159
C-H: CSC(N)C(=O)N[CH]Cl + [H] | 4.137
C-C: CS[CH]N + O=[C]NCCl | 3.531
C-Cl: [CH2]NC(=O)C(N)SC + [Cl] | 3.427
C-H: CS[C](N)C(=O)NCCl + [H] | 3.426
C-N: CS[CH]C(=O)NCCl + [NH2] | 3.374
C-S: [CH3] + NC([S])C(=O)NCCl | 3.338
C-S: C[S] + N[CH]C(=O)NCCl | 2.509

CSC(N)C(=O)NCN

N-H: CSC(N)C(=O)[N]CN + [H] | 4.708
N-H: CSC(N)C(=O)NC[NH] + [H] | 4.495
N-H: CSC([NH])C(=O)NCN + [H] | 4.426
C-N: CSC(N)[C]=O + [NH]CN | 4.323
C-H: [CH2]SC(N)C(=O)NCN + [H] | 4.130
C-H: CSC(N)C(=O)N[CH]N + [H] | 4.118
C-N: CSC(N)C([NH])=O + [CH2]N | 4.044
C-N: [CH2]NC(=O)C(N)SC + [NH2] | 3.621
C-C: CS[CH]N + NCN[C]=O | 3.460
C-H: CS[C](N)C(=O)NCN + [H] | 3.451
C-N: CS[CH]C(=O)NCN + [NH2] | 3.435
C-S: [CH3] + NCNC(=O)C(N)[S] | 3.310
C-S: C[S] + N[CH]C(=O)NCN | 2.669